Isomers, calculated (isolated molecules, 298.15 K)

C16H12S (±0.7 kcal/mol):

| isomer | enthalpy above the lowest of these (kcal/mol) |
| --- | --- |
| Sc1cccc2ccc(-c3ccccc3)cc12 | 0.0 |
| Sc1ccc2cccc(-c3ccccc3)c2c1 | 0.8 |
| c1ccc(Sc2cccc3ccccc23)cc1 | 4.5 |
| c1ccc(-c2ccc(-c3cccs3)cc2)cc1 | 7.7 |
| c1ccc(-c2ccc(-c3ccccc3)s2)cc1 | 7.8 |
| c1ccc(-c2cscc2-c2ccccc2)cc1 | 8.5 |

C11H13N3O (±0.7 kcal/mol):

| isomer | enthalpy above the lowest of these (kcal/mol) |
| --- | --- |
| N#Cc1ccc(CNC(=O)CCN)cc1 | 0.0 |
| CN(Cc1ccc(C#N)cc1)C(=O)CN | 7.6 |
| CN(Cc1ccncc1)C(=O)CCC#N | 9.3 |
| [N-]=[N+]=CCC(=O)NCCc1ccccc1 | 33.2 |

C15H22F2N2O2S (±0.3 kcal/mol):

| isomer | enthalpy above the lowest of these (kcal/mol) |
| --- | --- |
| C[C@@H](c1cnncc1C(C)(F)F)[C@@]1(C)CCC[C@@H]1S(C)(=O)=O | 0.0 |
| C[C@@H](c1cnncc1C(C)(F)F)[C@]1(C)CCC[C@H]1S(C)(=O)=O | 0.6 |
| C[C@@H](c1cnncc1C(C)(F)F)[C@]1(C)CCC[C@@H]1S(C)(=O)=O | 0.9 |
| C[C@@H](c1cnncc1C(C)(F)F)[C@@]1(C)CCC[C@H]1S(C)(=O)=O | 3.1 |

C11H14ClN5O5S (±0.3 kcal/mol):

| isomer | enthalpy above the lowest of these (kcal/mol) |
| --- | --- |
| O=Cc1cnnc(OC[C@@]2(N(O)/C(S)=N/O)CCC[C@@H](Cl)O2)n1 | 0.0 |
| O=Cc1cnnc(OC[C@@]2(N(O)/C(S)=N/O)CCC[C@H](Cl)O2)n1 | 0.6 |
| O=Cc1cnnc(OC[C@@]2(N(O)/C(S)=N\O)CCC[C@H](Cl)O2)n1 | 4.6 |
| O=Cc1cnnc(OC[C@@]2(N(O)/C(S)=N\O)CCC[C@@H](Cl)O2)n1 | 6.7 |

C5H9N3 (±0.4 kcal/mol):

| isomer | enthalpy above the lowest of these (kcal/mol) |
| --- | --- |
| CNc1ncc(C)[nH]1 | 0.0 |
| C/N=C(\CN)CC#N | 20.8 |
| C1CC1[C@@H]1CN=NN1 | 53.8 |
| CN(C)/C=C/C=[N+]=[N-] | 58.4 |

C9H14O3S (±0.2 kcal/mol):

| isomer | enthalpy above the lowest of these (kcal/mol) |
| --- | --- |
| C=C(C)C(=C)CO/C=C/S(C)(=O)=O | 0.0 |
| C=C(C)C(=C)CO/C=C\S(C)(=O)=O | 3.0 |